## Heats of reaction (calculated, isolated molecules, 298.15 K, ±3 kJ/mol)

reaction: type, ΔH (kJ/mol), Gibbs energy of reaction (kJ/mol)
Nc1ncccc1C1CC1 + hydrogen ([H][H]) -> CC(C)c1cccnc1N: opening of the three-membered ring with hydrogen, -147.4, -113.5
Nc1ncccc1C1CC1 + chlorine (ClCl) -> Nc1ncccc1C1(Cl)CC1 + hydrogen chloride (Cl): chlorination of a saturated carbon, -123.1, -120.1
CN(C)c1ccc2ccc(F)nc2c1 + chlorine (ClCl) -> CN(CCl)c1ccc2ccc(F)nc2c1 + hydrogen chloride (Cl): chlorination of a saturated carbon, -136.8, -132.7
CN(C)c1ccc2ccc(F)nc2c1 + chlorine (ClCl) -> CN(C)c1ccc2cc(Cl)c(F)nc2c1 + hydrogen chloride (Cl): chlorination of the aromatic ring, -109.3, -107.3
CS(=O)c1ccno1 + nitric acid (O[N+](=O)[O-]) -> CS(=O)c1cc([N+](=O)[O-])no1 + water (O): nitration of the aromatic ring with nitric acid, -82.5, -77.4
CS(=O)c1ccno1 + chlorine (ClCl) -> O=S(CCl)c1ccno1 + hydrogen chloride (Cl): chlorination of a saturated carbon, -97.7, -95.5